One bond to hydrogen stretched or pressed: calculated positions (Å) and forces (eV/Å, ±0.009); atoms in the order of the SMILES, hydrogens last

molecule	bond	relaxed length (Å)	length (Å)	force on H, away from its neighbour (eV/Å)	energy above the relaxed shape (eV)
CC(C)CC(=O)[C@@H](O)C(C)(C)C	C3–H19	1.09	1.31	-3.87	0.52
COC(=O)C=C=CSC	C1–H10	1.08	1.41	-4.68	1.02
CC[C@@H]1NC(=O)[C@H]1c1ccc(OC)cc1	C14–H29	1.07	1.29	-4.27	0.56
S[C@@H]1N[C@@H]1c1cccs1	C4–H13	1.09	1.41	-4.50	1.00
C/C(=C/C1CC1)[N+](=O)[O-]	C5–H16	1.08	1.18	-2.82	0.17
CC(=O)N[C@@H]1CCC=C1[Si](C)(C)C	C8–H23	1.08	0.95	6.66	0.38
O=C/C=C/C=C\c1ccncc1	C5–H16	1.08	1.29	-4.13	0.55

## CC(C)CC(=O)[C@@H](O)C(C)(C)C

32
positions, forces
C -0.84 -0.64 -3.71 -0.04 0.00 0.01
C -0.33 -1.12 -2.36 0.07 0.29 -0.04
C 1.19 -1.01 -2.29 0.83 3.07 -0.46
C -0.98 -0.33 -1.24 -0.05 -0.02 0.01
C -0.76 -0.89 0.14 -0.01 0.01 0.00
O -0.47 -2.05 0.33 0.00 -0.01 -0.01
C -1.01 0.01 1.35 0.02 0.00 -0.01
O -1.51 -0.79 2.40 -0.01 0.03 0.01
C 0.26 0.78 1.81 0.00 -0.01 0.03
C 0.80 1.67 0.69 0.02 0.01 -0.02
C 1.34 -0.19 2.26 0.01 -0.02 -0.01
C -0.16 1.66 2.98 -0.02 -0.01 -0.02
H -1.92 -0.76 -3.79 0.02 -0.01 0.00
H -0.61 0.41 -3.87 0.01 0.00 0.01
H -0.38 -1.21 -4.52 0.00 -0.01 -0.01
H -0.60 -2.17 -2.23 0.07 -0.02 0.01
H 1.66 -1.60 -3.08 0.06 0.21 -0.03
H 1.58 -1.36 -1.33 0.07 0.19 0.03
H 1.56 0.24 -2.46 -1.08 -3.68 0.49
H -0.69 0.72 -1.28 0.02 0.00 -0.01
H -2.07 -0.33 -1.37 0.02 -0.01 0.00
H -1.77 0.74 1.09 -0.01 0.01 -0.01
H -1.19 -1.69 2.21 0.01 -0.03 0.00
H 1.59 2.31 1.10 -0.01 -0.01 0.00
H 0.03 2.32 0.28 0.00 0.00 0.00
H 1.24 1.09 -0.12 0.00 0.00 -0.01
H 0.99 -0.81 3.09 0.00 0.01 -0.01
H 2.22 0.37 2.60 -0.01 0.00 0.00
H 1.66 -0.85 1.45 0.00 0.02 0.02
H -0.60 1.06 3.78 0.00 0.00 0.00
H -0.89 2.41 2.67 0.00 0.00 0.00
H 0.71 2.19 3.38 0.01 0.01 0.01

## COC(=O)C=C=CSC

17
positions, forces
C -2.19 1.77 0.78 1.15 3.26 -1.66
O -1.02 0.96 0.68 -0.10 0.32 -0.08
C -1.15 -0.27 1.21 0.00 -0.03 0.01
O -2.18 -0.67 1.71 -0.03 0.02 0.00
C 0.08 -1.08 1.11 0.02 0.04 -0.02
C 1.22 -0.62 0.65 -0.03 0.00 0.01
C 2.34 -0.15 0.17 -0.01 -0.01 -0.01
S 2.81 -0.17 -1.52 0.01 0.01 0.00
C 1.33 -0.88 -2.25 -0.01 -0.01 0.03
H -1.85 2.99 0.17 -1.16 -4.06 2.01
H -2.46 1.92 1.82 0.10 0.26 -0.08
H -3.02 1.30 0.26 0.05 0.21 -0.19
H -0.02 -2.10 1.47 -0.01 -0.01 0.01
H 3.07 0.31 0.82 0.00 0.00 0.00
H 1.50 -0.90 -3.32 0.00 0.00 -0.02
H 1.16 -1.88 -1.88 0.00 0.01 -0.01
H 0.47 -0.25 -2.03 0.00 0.00 0.00

## CC[C@@H]1NC(=O)[C@H]1c1ccc(OC)cc1

30
positions, forces
C -0.71 2.00 3.08 -0.01 -0.01 0.00
C 0.66 1.35 3.26 -0.01 -0.01 0.03
C 0.89 0.24 2.26 -0.02 -0.01 -0.03
N 2.23 -0.34 2.28 0.01 -0.01 0.03
C 2.54 -0.03 0.99 0.03 0.00 -0.05
O 3.51 -0.23 0.31 -0.03 0.01 0.03
C 1.17 0.65 0.79 0.02 0.02 0.01
C 0.30 0.09 -0.30 -0.05 -0.03 0.00
C -1.09 0.06 -0.17 0.00 0.03 0.02
C -1.89 -0.44 -1.18 0.04 0.01 0.04
C -1.32 -0.93 -2.35 0.07 -0.10 -0.25
O -2.19 -1.40 -3.29 -0.01 -0.01 -0.02
C -1.62 -1.88 -4.49 -0.06 -0.01 -0.05
C 0.07 -0.91 -2.50 1.72 -1.29 -3.11
C 0.86 -0.40 -1.47 0.16 -0.06 -0.18
H -1.51 1.26 3.22 0.01 0.00 0.00
H -0.82 2.42 2.08 0.00 0.00 0.00
H -0.87 2.80 3.80 0.01 0.00 0.00
H 0.76 0.96 4.27 0.00 0.01 -0.02
H 1.45 2.10 3.13 0.01 0.01 0.00
H 0.10 -0.52 2.34 0.01 0.00 0.01
H 2.75 -0.85 2.98 0.00 0.00 -0.01
H 1.28 1.73 0.69 0.00 -0.02 0.00
H -1.55 0.44 0.74 0.00 -0.01 0.00
H -2.97 -0.47 -1.08 0.00 0.00 -0.02
H -0.96 -2.72 -4.31 -0.01 0.00 -0.01
H -2.46 -2.21 -5.10 -0.01 0.01 0.02
H -1.08 -1.09 -5.01 -0.01 -0.02 0.00
H 0.63 -1.36 -3.57 -1.82 1.49 3.56
H 1.94 -0.39 -1.59 -0.02 0.00 0.02

## S[C@@H]1N[C@@H]1c1cccs1

16
positions, forces
S 1.95 -1.46 -1.30 -0.02 0.01 0.01
C 0.31 -2.01 -0.92 -0.05 -0.17 0.19
N -0.84 -1.33 -1.52 -0.14 -0.01 0.24
C -0.65 -1.26 -0.06 -2.32 -2.22 1.99
C -0.34 0.07 0.48 -0.19 -0.20 0.21
C -0.33 1.27 -0.18 -0.03 0.00 -0.05
C 0.07 2.35 0.65 0.02 0.00 0.00
C 0.35 1.96 1.92 0.00 -0.02 -0.01
S 0.15 0.27 2.12 -0.01 -0.01 -0.01
H 1.73 -0.17 -1.03 0.01 0.00 0.00
H 0.28 -3.09 -0.85 0.01 0.02 -0.02
H -1.57 -1.99 -1.75 0.03 0.04 -0.03
H -1.49 -2.06 0.75 2.70 2.57 -2.52
H -0.61 1.35 -1.22 -0.01 0.01 0.00
H 0.13 3.38 0.32 0.00 0.00 -0.01
H 0.67 2.56 2.76 0.00 0.00 0.00

## C/C(=C/C1CC1)[N+](=O)[O-]

18
positions, forces
C -0.11 -2.00 -1.71 0.00 -0.01 0.00
C 0.39 -0.79 -0.99 0.00 0.02 0.02
C -0.25 -0.19 0.02 0.00 -0.05 -0.02
C 0.07 0.97 0.85 0.07 0.04 0.04
C -0.44 0.94 2.28 1.55 1.13 1.78
C -1.09 1.84 1.28 0.06 0.04 0.07
N 1.69 -0.31 -1.48 0.00 -0.05 -0.04
O 2.13 0.76 -1.08 0.01 0.01 0.00
O 2.26 -1.03 -2.29 -0.01 0.03 0.03
H 0.57 -2.84 -1.60 0.00 0.00 0.00
H -1.08 -2.27 -1.31 0.00 0.00 0.00
H -0.21 -1.81 -2.78 0.00 0.00 0.01
H -1.19 -0.66 0.27 0.00 0.00 0.00
H 1.01 1.46 0.68 -0.01 0.00 -0.01
H -0.98 0.06 2.59 0.04 0.01 0.07
H 0.26 1.43 3.10 -1.66 -1.17 -1.95
H -0.91 2.90 1.34 -0.01 -0.01 -0.01
H -2.07 1.57 0.92 -0.03 -0.01 0.00

## CC(=O)N[C@@H]1CCC=C1[Si](C)(C)C

32
positions, forces
C 1.20 -1.31 3.27 -0.03 0.02 -0.01
C 1.44 -0.93 1.83 0.00 -0.01 -0.02
O 1.95 -1.71 1.04 0.00 0.00 0.01
N 1.08 0.33 1.48 0.01 -0.01 0.01
C 1.19 0.83 0.11 0.02 -0.04 -0.02
C 1.60 2.31 0.07 0.02 0.02 0.02
C 0.30 3.09 -0.15 0.07 -0.06 0.01
C -0.63 2.04 -0.71 5.69 -1.52 2.55
C -0.15 0.79 -0.60 0.12 0.04 0.08
Si -1.01 -0.76 -1.18 0.00 -0.03 0.00
C 0.20 -1.78 -2.16 -0.03 0.00 0.00
C -2.48 -0.26 -2.22 0.00 0.03 0.02
C -1.60 -1.77 0.28 -0.03 0.00 -0.02
H 0.67 -0.54 3.83 0.01 -0.01 0.00
H 2.16 -1.49 3.74 0.02 -0.01 0.01
H 0.63 -2.24 3.29 0.00 0.00 0.00
H 0.54 0.87 2.14 -0.01 0.01 0.01
H 1.93 0.18 -0.36 0.00 0.00 0.01
H 2.26 2.46 -0.79 -0.01 0.00 0.01
H 2.15 2.61 0.96 0.00 0.00 -0.01
H 0.43 3.94 -0.82 -0.01 0.00 0.00
H -0.11 3.50 0.78 0.00 0.00 0.01
H -1.47 2.27 -1.09 -5.90 1.57 -2.66
H 1.06 -2.05 -1.54 0.02 0.00 0.01
H 0.57 -1.23 -3.03 0.01 0.01 -0.01
H -0.26 -2.70 -2.52 0.00 0.00 0.00
H -2.17 0.34 -3.07 0.00 -0.01 0.01
H -2.99 -1.15 -2.61 0.00 0.00 0.00
H -3.20 0.31 -1.64 0.01 -0.01 -0.01
H -2.20 -2.62 -0.07 0.01 0.01 0.01
H -2.23 -1.18 0.95 0.01 -0.01 0.00
H -0.76 -2.17 0.85 0.01 0.00 0.01

## O=C/C=C/C=C\c1ccncc1

21
positions, forces
O -1.55 1.14 -4.62 0.02 -0.01 0.03
C -1.30 0.87 -3.46 -0.02 0.00 -0.03
C 0.05 0.62 -2.95 -0.03 0.01 0.00
C 0.24 0.33 -1.65 0.19 0.02 -0.20
C 1.54 0.07 -1.07 2.91 0.16 -2.20
C 1.73 -0.22 0.23 0.25 0.01 -0.16
C 0.64 -0.33 1.23 -0.04 -0.01 0.00
C 0.00 -1.53 1.47 -0.01 0.02 0.02
C -1.01 -1.58 2.43 0.00 -0.05 -0.01
N -1.41 -0.52 3.15 -0.01 0.03 0.00
C -0.78 0.63 2.91 0.03 -0.01 -0.01
C 0.24 0.78 1.98 -0.02 0.00 0.00
H -2.11 0.79 -2.72 -0.01 0.00 0.00
H 0.87 0.68 -3.65 0.01 -0.01 0.01
H -0.63 0.27 -1.00 0.03 -0.01 0.03
H 2.56 0.13 -1.86 -3.27 -0.19 2.51
H 2.74 -0.40 0.58 -0.02 0.00 0.01
H 0.27 -2.42 0.93 0.00 -0.01 -0.02
H -1.53 -2.51 2.62 0.01 0.02 0.00
H -1.11 1.48 3.50 -0.01 0.01 0.00
H 0.71 1.74 1.83 0.01 0.01 0.00